Geometry, computed (isolated molecules, Å, at the energy minimum)

29
C9H18N2
H 2.467 0.164 -1.108
C -1.202 -1.680 0.941
C -0.440 1.703 -0.515
H -1.538 -2.952 -0.769
H 0.970 -0.093 -2.027
H -2.002 0.767 0.605
N -0.569 -0.651 0.107
H -2.251 -1.379 1.006
H 1.701 4.395 -2.453
H -1.759 -3.754 0.795
H -1.258 -2.474 2.947
H -0.658 -0.820 2.873
H 0.372 -2.161 2.362
C -1.155 -3.033 0.247
C 1.606 2.547 -1.484
N 0.988 1.567 -0.721
H -0.987 1.557 -1.458
C -0.650 -1.782 2.363
H -0.139 -3.426 0.204
C 0.878 -0.758 0.005
H 2.645 2.325 -1.695
H -0.643 2.711 -0.154
C -0.917 0.699 0.515
H -0.477 0.964 1.489
C 1.073 3.695 -1.926
H 1.149 -1.773 -0.284
C 1.379 0.204 -1.052
H 1.377 -0.525 0.958
H 0.040 3.963 -1.769
SMILES: C=CN1CCN(C(C)C)CC1

26
C11H10N2O3
H 1.903 0.406 0.270
C -0.862 -3.502 3.803
N -0.036 -0.292 0.330
C -0.485 -1.802 2.019
H 2.297 3.409 -3.378
C -0.613 1.297 -1.940
C -0.821 2.093 -3.050
C 0.906 0.415 -0.163
N -0.155 4.332 -5.665
C 0.106 -2.486 3.220
C 1.491 2.818 -2.971
C 1.692 2.016 -1.856
C 0.018 3.674 -4.727
H -2.497 -2.540 3.517
H 2.667 1.982 -1.389
H -1.091 -4.264 3.053
O 0.462 -1.001 1.441
H 0.344 -1.722 3.961
C 0.648 1.252 -1.336
H -0.396 -3.996 4.653
C 0.233 2.855 -3.569
O -2.042 -2.897 4.286
H 1.045 -2.958 2.928
H -1.790 2.133 -3.525
O -1.607 -1.922 1.620
H -1.417 0.701 -1.531
SMILES: N#Cc1ccc(/C=N/OC(=O)CCO)cc1

26
C11H10N2O3
H 1.454 4.011 -2.899
H -1.878 1.496 -1.008
C -1.039 0.909 -0.653
C 1.466 3.141 -2.259
C -2.448 -3.448 2.286
H -2.600 -1.309 2.013
C 0.285 2.549 -1.846
N -1.441 -0.113 0.009
O -1.856 -3.380 3.566
N 4.906 3.704 -2.588
C 0.288 1.420 -1.016
H -2.759 -2.214 0.528
H -0.905 -3.383 3.424
O 0.119 -2.694 1.608
C -0.760 -1.981 1.209
C -2.224 -2.181 1.477
H 1.550 0.026 0.041
C 1.517 0.891 -0.597
H 3.649 1.079 -0.679
C 2.703 1.484 -1.004
H -0.659 2.966 -2.170
O -0.369 -0.897 0.465
H -2.080 -4.313 1.730
C 2.682 2.606 -1.834
H -3.516 -3.580 2.447
C 3.914 3.212 -2.250
SMILES: N#Cc1ccc(/C=N\OC(=O)CCO)cc1